Geometry and vibrations of CP(C)[C@H](O)c1ccccc1, C9H13OP (computed, isolated molecules, Å, at the energy minimum)

24
CP(C)[C@H](O)c1ccccc1 C9H13OP
C 0.774 -0.856 -0.055
H 0.537 1.419 1.424
C 0.183 2.102 -2.359
H 0.320 -3.886 0.129
H 0.506 -0.005 -2.607
C 0.423 0.812 -1.902
C 0.555 0.556 -0.537
H -1.944 0.082 1.136
H 2.218 -0.406 1.167
H -0.960 -0.870 2.274
O 1.404 -0.914 1.218
H 0.122 3.718 0.615
C -1.635 -0.923 1.420
H 0.269 -3.098 1.720
C 0.443 1.613 0.365
H 1.379 -1.391 -0.798
H -1.174 -3.904 1.061
H -0.110 4.158 -1.808
H 0.086 2.287 -3.419
C 0.075 3.154 -1.454
P -0.854 -1.764 -0.011
C -0.297 -3.307 0.815
H -2.526 -1.484 1.700
C 0.206 2.906 -0.093

Harmonic vibrations (cm^-1): 43, 61, 89, 176, 203, 210, 216, 228, 250, 278, 298, 362, 411, 463, 510, 624, 630, 670, 706, 712, 730, 776, 828, 840, 863, 889, 911, 937, 972, 992, 1007, 1017, 1046, 1063, 1105, 1172, 1184, 1197, 1223, 1304, 1310, 1321, 1328, 1353, 1379, 1463, 1473, 1475, 1485, 1486, 1530, 1632, 1651, 2995, 3036, 3037, 3123, 3126, 3133, 3136, 3172, 3182, 3191, 3200, 3208, 3805
Zero-point energy: 125.0 kcal/mol
Entropy at 298.15 K (vibrations below 60 cm^-1 counted as 60): 448.3 J/(mol K)
Rotational constants (GHz): 2.023, 0.576, 0.557